Computed positions (Å) and forces (eV/Å, ±0.009), distorted molecules. Atoms in the order of the SMILES, hydrogens last

**C=CCCSSCc1ccc(F)cc1**

Energy above the relaxed shape: 11.627 eV

Positions:
C1 0.219 3.366 -2.449
C2 0.091 2.263 -2.080
C3 -1.270 1.676 -1.345
C4 -0.986 1.301 -0.053
S5 -2.313 0.573 0.452
S6 -1.938 -0.039 2.585
C7 -1.214 -1.655 2.381
C8 -0.129 -1.722 1.435
C9 1.172 -1.276 2.014
C10 2.438 -1.093 1.045
C11 2.038 -1.612 -0.288
F12 3.042 -1.498 -1.098
C13 0.719 -1.938 -0.750
C14 -0.182 -2.056 0.193
H15 -0.641 4.033 -2.561
H16 1.226 3.649 -2.856
H17 0.818 1.587 -2.124
H18 -1.518 0.848 -2.055
H19 -2.036 2.287 -1.450
H20 -0.546 2.228 0.683
H21 -0.338 0.614 0.031
H22 -0.797 -1.761 3.412
H23 -1.943 -2.291 2.240
H24 1.178 -0.943 2.979
H25 3.132 -0.888 1.208
H26 0.763 -2.513 -1.555
H27 -1.258 -2.547 -0.057

Forces:
C1 2.176 13.289 -5.556
C2 -6.448 -11.387 6.248
C3 4.957 -0.785 -7.388
C4 2.554 7.052 4.643
S5 -6.478 -3.426 4.823
S6 -0.632 1.728 -2.178
C7 2.801 2.565 2.541
C8 5.378 2.836 6.035
C9 1.914 -0.237 -6.606
C10 -40.322 -12.727 -7.764
C11 -0.462 2.798 4.003
F12 1.341 -0.530 -2.383
C13 5.954 1.346 1.906
C14 -7.493 -3.257 -2.786
H15 0.645 0.320 0.328
H16 -1.223 0.298 0.186
H17 2.903 -2.841 0.158
H18 0.055 -0.028 0.949
H19 -3.362 3.423 -0.348
H20 -1.394 -2.099 -2.006
H21 5.787 -4.445 0.044
H22 -0.427 -0.410 -0.612
H23 -3.622 -3.497 -0.826
H24 0.292 0.714 2.441
H25 33.199 9.881 8.141
H26 -0.592 -1.783 -3.978
H27 2.500 1.201 -0.012

Bond to hydrogen, length, relaxed length, force on H away from its neighbour:
C1–H15 1.094 1.082 -0.345
C1–H16 1.122 1.080 -1.090
C2–H17 0.994 1.085 4.050
C3–H18 1.119 1.094 -0.594
C3–H19 0.985 1.090 4.773
C4–H20 1.263 1.089 -3.196
C4–H21 0.948 1.089 7.180
C7–H22 1.117 1.092 -0.685
C7–H23 0.978 1.088 5.095
C9–H24 1.021 1.082 2.542
C10–H25 0.742 1.080 35.580
C13–H26 0.990 1.080 4.243
C14–H27 1.209 1.080 -2.711

**Nc1ccc(CC[C@@H](Br)CC(=O)O)cc1**

Energy above the relaxed shape: 0.249 eV

Positions:
N1 1.256 1.461 -4.056
C2 0.618 0.681 -3.087
C3 1.339 -0.251 -2.337
C4 0.718 -0.981 -1.334
C5 -0.636 -0.809 -1.043
C6 -1.383 -1.565 0.067
C7 -0.761 -1.198 1.451
C8 -0.822 0.285 1.757
Br9 -2.690 0.889 1.783
C10 -0.211 0.648 3.097
C11 1.287 0.488 3.103
O12 1.982 0.282 2.143
O13 1.784 0.628 4.347
C14 -1.345 0.127 -1.792
C15 -0.734 0.863 -2.800
H16 2.076 1.032 -4.453
H17 0.641 1.798 -4.779
H18 2.393 -0.398 -2.540
H19 1.303 -1.694 -0.766
H20 -1.140 -2.650 -0.071
H21 -2.372 -1.407 0.038
H22 0.293 -1.483 1.516
H23 -1.301 -1.749 2.226
H24 -0.365 0.860 0.958
H25 -0.636 0.046 3.900
H26 -0.420 1.689 3.347
H27 2.743 0.547 4.266
H28 -2.395 0.288 -1.580
H29 -1.308 1.587 -3.364

Forces:
N1 0.039 0.010 -0.032
C2 -0.038 -0.006 0.018
C3 -0.030 0.000 0.017
C4 -0.074 -0.163 0.205
C5 -0.939 -0.051 0.251
C6 5.887 -1.247 0.084
C7 -0.776 0.010 -0.285
C8 0.016 -0.010 0.104
Br9 0.003 0.004 0.006
C10 -0.007 0.031 -0.006
C11 -0.015 -0.006 0.009
O12 0.002 -0.005 -0.009
O13 0.005 0.006 0.002
C14 0.076 0.078 -0.113
C15 -0.004 0.017 -0.007
H16 -0.020 0.010 0.005
H17 0.002 -0.001 0.002
H18 -0.016 -0.005 0.015
H19 -0.001 0.009 -0.014
H20 -0.577 0.723 0.078
H21 -3.503 0.594 -0.108
H22 -0.112 -0.073 -0.264
H23 0.041 0.041 0.098
H24 0.009 0.017 -0.033
H25 0.001 -0.007 0.001
H26 0.005 0.004 0.005
H27 0.005 -0.003 0.003
H28 0.023 0.009 -0.019
H29 -0.001 0.017 -0.015

Bond to hydrogen, length, relaxed length, force on H away from its neighbour:
N1–H16 1.007 1.007 -0.023
N1–H17 1.007 1.007 -0.003
C3–H18 1.083 1.083 -0.018
C4–H19 1.083 1.083 -0.014
C6–H20 1.120 1.091 -0.835
C6–H21 1.002 1.090 3.554
C7–H22 1.094 1.094 -0.105
C7–H23 1.094 1.094 0.029
C8–H24 1.085 1.085 0.037
C10–H25 1.090 1.090 0.004
C10–H26 1.091 1.091 0.004
O13–H27 0.966 0.966 0.005
C14–H28 1.083 1.083 -0.025
C15–H29 1.082 1.082 0.020